**Bond strengths (calculated, isolated molecules, 298.15 K, some bonds left out, machine-learned potential, ±0.5 kcal/mol)**

**ON=Cn1cnnc1O**

bond	radicals formed	bond dissociation enthalpy (kcal/mol)
C-O	ON=Cn1[c]nnc1 + hydroxyl radical, [OH]	120.8
C-H	ON=Cn1[c]nnc1O + hydrogen atom, [H]	119.1
C-H	ON=[C]n1cnnc1O + hydrogen atom, [H]	109.8
O-H	[O]N=Cn1cnnc1O + hydrogen atom, [H]	87.5
C-N	[CH]=NO + OC1=NN=C[N]1	86.2
O-H	[O]c1nncn1C=NO + hydrogen atom, [H]	82.6
N-O	hydroxyl radical, [OH] + [N]=Cn1cnnc1O	64.9

**ON=Cn1nccn1**

bond	radicals formed	bond dissociation enthalpy (kcal/mol)
C-H	ON=Cn1n[c]cn1 + hydrogen atom, [H]	120.6
O-H	[O]N=Cn1nccn1 + hydrogen atom, [H]	86.3
N-O	hydroxyl radical, [OH] + [N]=Cn1nccn1	64.3

**ON=Cn1ncnn1**

bond	radicals formed	bond dissociation enthalpy (kcal/mol)
C-H	ON=Cn1n[c]nn1 + hydrogen atom, [H]	121.8
C-H	ON=[C]n1ncnn1 + hydrogen atom, [H]	110.3
C-N	[CH]=NO + C1=N[N]N=N1	103.5
O-H	[O]N=Cn1ncnn1 + hydrogen atom, [H]	85.9
N-O	hydroxyl radical, [OH] + [N]=Cn1ncnn1	64.0

**ON=Cn1nnnc1F**

bond	radicals formed	bond dissociation enthalpy (kcal/mol)
C-F	ON=Cn1[c]nnn1 + fluorine atom, [F]	126.5
C-H	ON=[C]n1nnnc1F + hydrogen atom, [H]	110.0
C-N	[CH]=NO + FC1=NN=N[N]1	95.9
O-H	[O]N=Cn1nnnc1F + hydrogen atom, [H]	88.1
N-O	hydroxyl radical, [OH] + [N]=Cn1nnnc1F	64.6